## Bonds broken and formed, calculated (isolated molecules, 298.15 K, bond dissociation enthalpies in kcal/mol, machine-learned potential, ±0.6 kcal/mol)

N=C(CCl)c1ccccc1 + Cl -> N=C(CCl)c1ccccc1Cl + [H][H]: ΔH 17.9 kcal/mol
  broken: C-H in N=C(CCl)c1ccccc1 111.0, Cl-H in Cl 103.0
  formed: C-Cl in N=C(CCl)c1ccccc1Cl 92.0, H-H in [H][H] 104.1

COC1CC(=O)N(c2ccccc2)C1 + C -> Cc1ccccc1 + COC1CNC(=O)C1: ΔH 2.3 kcal/mol
  broken: C-N in COC1CC(=O)N(c2ccccc2)C1 108.6, C-H in C 104.7
  formed: C-C in Cc1ccccc1 103.0, N-H in COC1CNC(=O)C1 108.0